Computed enthalpies of isomers (gas phase, 298.15 K, ±1.1 kJ/mol)

C15H23N

| isomer | relative enthalpy (kJ/mol) |
| --- | --- |
| C#CN1CC[C@@H]2[C@@H](CC[C@H]3CCCC[C@@H]32)C1 | 0.0 |
| C#CN1CC[C@@H]2[C@H](CC[C@@H]3CCCC[C@H]32)C1 | 10.7 |
| C#CN1CC[C@@H]2[C@@H](CC[C@@H]3CCCC[C@H]32)C1 | 20.8 |
| C#CN1CC[C@@H]2[C@H](CC[C@@H]3CCCC[C@@H]32)C1 | 23.2 |

C8H13NO2S

| isomer | relative enthalpy (kJ/mol) |
| --- | --- |
| C=CO[C@@H](/C=C\NC(C)=O)SC | 0.0 |
| C=CO[C@@H](/C=C/NC(C)=O)SC | 9.7 |

C15H17NO2S

| isomer | relative enthalpy (kJ/mol) |
| --- | --- |
| O=S(=O)(c1cc2ccccc2[nH]1)[C@@H]1CC[C@H]2CC[C@H]21 | 0.0 |
| O=S(=O)(c1cc2ccccc2[nH]1)[C@@H]1CC[C@@H]2CC[C@@H]21 | 3.5 |
| O=S(=O)(c1cc2ccccc2[nH]1)[C@@H]1CC[C@@H]2CC[C@H]21 | 81.6 |
| O=S(=O)(c1cc2ccccc2[nH]1)[C@@H]1CC[C@H]2CC[C@@H]21 | 86.6 |

C8H14N6S

| isomer | relative enthalpy (kJ/mol) |
| --- | --- |
| CN[C@@H]1CSC[C@H]1/C=N/c1nnnn1C | 0.0 |
| CN[C@@H]1CSC[C@@H]1/C=N/c1nnnn1C | 0.5 |
| CN[C@@H]1CSC[C@@H]1/C=N\c1nnnn1C | 1.8 |
| CN[C@@H]1CSC[C@H]1/C=N\c1nnnn1C | 5.6 |